Enthalpies of isomers, computed (isolated molecules, 298.15 K):

**C9H10N2 (±0.02 eV)**

isomer	relative enthalpy (eV)
CC(C)c1cccc(C#N)n1	0.040
CC(C)c1ccc(C#N)cn1	0.000

**C6H9F3NO3P (±0.01 eV)**

isomer	relative enthalpy (eV)
CP(C)/C=N/OC(=O)COC(F)(F)F	0.000
CP(C)/C=N\OC(=O)COC(F)(F)F	0.006